Computed electron affinities of radicals (isolated molecules, 298.15 K, ±1.9 kJ/mol):

radical: anion, electron affinity (kJ/mol)
[O]C(=O)C(Br)C(=O)O: O=C([O-])C(Br)C(=O)O, 470.3
O=C(O)[C](Br)C(=O)O: O=C(O)[C-](Br)C(=O)O, 335.5
CC(C)CC([NH])CCl: CC(C)CC([NH-])CCl, 140.6
CC(C)CC=CCC[O]: CC(C)CC=CCC[O-], 188.7
CCCN[CH]S(C)(=O)=O: CCCN[CH-]S(C)(=O)=O, 136.0
[CH2]S(=O)(=O)CNCCC: [CH2-]S(=O)(=O)CNCCC, 224.9
[C]#Cc1csc(OC)n1: [C-]#Cc1csc(OC)n1, 305.2
[O]c1sccc1C=NO: [O-]c1sccc1C=NO, 237.1
[O]CCn1cc(F)cn1: [O-]CCn1cc(F)cn1, 248.5
[NH]c1nccnn1: [NH-]c1nccnn1, 265.2
COC(=O)[C](N)O: COC(=O)[C-](N)O, 71.5
COC(=O)C([NH])O: COC(=O)C([NH-])O, 171.0
COC(=O)C(N)[O]: COC(=O)C(N)[O-], 247.8